Conformers (calculated, isolated molecules, atoms numbered as in the SMILES, hydrogens last, machine-learned potential, ±0.4 kJ/mol):

**ON[C@@H](NC1CCCC1)c1cnnnc1**

| conformer | shape | ΔE (kJ/mol) |
| --- | --- | --- |
| 1 | H16-O1-N2-C3 -125°; O1-N2-C3-N4 -49°; N2-C3-N4-C5 -61°; C3-N4-C5-C6 178°; N2-C3-C10-C11 -155° | 0.00 |
| 2 | H16-O1-N2-C3 124°; O1-N2-C3-N4 55°; N2-C3-N4-C5 -156°; C3-N4-C5-C6 -74°; N2-C3-C10-C11 87°; hydrogen bond N4-H···O1 2.20 Å | 5.29 |
| 3 | H16-O1-N2-C3 125°; O1-N2-C3-N4 -69°; N2-C3-N4-C5 -55°; C3-N4-C5-C6 179°; N2-C3-C10-C11 -176° | 7.08 |
| 4 | H16-O1-N2-C3 -125°; O1-N2-C3-N4 -177°; N2-C3-N4-C5 -172°; C3-N4-C5-C6 175°; N2-C3-C10-C11 -83° | 8.01 |
| 5 | H16-O1-N2-C3 -121°; O1-N2-C3-N4 66°; N2-C3-N4-C5 56°; C3-N4-C5-C6 163°; N2-C3-C10-C11 165° | 9.72 |

**ON[C@@](O)(Cc1cn[nH]n1)[P@@](CF)n1cncn1**

| conformer | shape | ΔE (kJ/mol) |
| --- | --- | --- |
| 1 | H19-O1-N2-C3 117°; O1-N2-C3-O4 151°; N2-C3-O4-H21 -157°; N2-C3-C5-C6 -169°; C3-C5-C6-C7 84°; hydrogen bond O4-H···N18 1.83 Å | 0.00 |
| 2 | H19-O1-N2-C3 86°; O1-N2-C3-O4 32°; N2-C3-O4-H21 -29°; N2-C3-C5-C6 65°; C3-C5-C6-C7 97°; hydrogen bond O1-H···N18 1.94 Å; hydrogen bond O4-H···O1 1.95 Å | 2.25 |
| 3 | H19-O1-N2-C3 -102°; O1-N2-C3-O4 -61°; N2-C3-O4-H21 52°; N2-C3-C5-C6 45°; C3-C5-C6-C7 96°; hydrogen bond O1-H···N10 2.18 Å | 3.16 |
| 4 | H19-O1-N2-C3 -121°; O1-N2-C3-O4 -53°; N2-C3-O4-H21 83°; N2-C3-C5-C6 -68°; C3-C5-C6-C7 120°; hydrogen bond N2-H···N18 2.18 Å; hydrogen bond O4-H···N10 2.06 Å | 6.59 |
| 5 | H19-O1-N2-C3 -120°; O1-N2-C3-O4 -50°; N2-C3-O4-H21 44°; N2-C3-C5-C6 178°; C3-C5-C6-C7 56°; hydrogen bond N2-H···N18 2.13 Å; hydrogen bond O4-H···O1 2.14 Å | 8.16 |

**ON[C@@](O)(Cc1cn[nH]n1)[P@](CF)n1cncn1**

| conformer | shape | ΔE (kJ/mol) |
| --- | --- | --- |
| 1 | H19-O1-N2-C3 104°; O1-N2-C3-O4 48°; N2-C3-O4-H21 -38°; N2-C3-C5-C6 -59°; C3-C5-C6-C7 -71°; hydrogen bond O1-H···N18 1.94 Å; hydrogen bond O4-H···O1 2.17 Å | 0.00 |
| 2 | H19-O1-N2-C3 116°; O1-N2-C3-O4 39°; N2-C3-O4-H21 -39°; N2-C3-C5-C6 -71°; C3-C5-C6-C7 -107°; hydrogen bond N2-H···N10 2.21 Å; hydrogen bond O4-H···O1 2.07 Å | 0.36 |
| 3 | H19-O1-N2-C3 -131°; O1-N2-C3-O4 -171°; N2-C3-O4-H21 -66°; N2-C3-C5-C6 176°; C3-C5-C6-C7 69°; hydrogen bond O4-H···N18 1.95 Å | 1.15 |
| 4 | H19-O1-N2-C3 46°; O1-N2-C3-O4 -53°; N2-C3-O4-H21 -74°; N2-C3-C5-C6 61°; C3-C5-C6-C7 91°; hydrogen bond O1-H···O4 2.22 Å; hydrogen bond O4-H···N18 1.92 Å | 10.69 |

**ON[C@@](O)(c1cc[nH]c1)[C@@H]1C[C@@H](/C=C/c2ccccn2)COCO1**

| conformer | shape | ΔE (kJ/mol) |
| --- | --- | --- |
| 1 | H25-O1-N2-C3 -105°; O1-N2-C3-O4 -50°; N2-C3-O4-H27 47°; N2-C3-C5-C6 46°; N2-C3-C10-C11 -178°; hydrogen bond O4-H···O1 2.14 Å | 0.00 |
| 2 | H25-O1-N2-C3 81°; O1-N2-C3-O4 38°; N2-C3-O4-H27 -33°; N2-C3-C5-C6 61°; N2-C3-C10-C11 175°; hydrogen bond O1-H···O24 2.05 Å; hydrogen bond O4-H···O1 1.99 Å | 10.72 |
| 3 | H25-O1-N2-C3 82°; O1-N2-C3-O4 38°; N2-C3-O4-H27 -34°; N2-C3-C5-C6 60°; N2-C3-C10-C11 177°; hydrogen bond O1-H···O24 2.03 Å; hydrogen bond O4-H···O1 2.00 Å | 10.81 |
| 4 | H25-O1-N2-C3 130°; O1-N2-C3-O4 56°; N2-C3-O4-H27 -150°; N2-C3-C5-C6 36°; N2-C3-C10-C11 -66°; hydrogen bond O4-H···O24 2.00 Å | 20.55 |
| 5 | H25-O1-N2-C3 -104°; O1-N2-C3-O4 -53°; N2-C3-O4-H27 53°; N2-C3-C5-C6 41°; N2-C3-C10-C11 68° | 25.13 |

**ON[C@@](O)(c1cc[nH]c1)[C@@H]1C[C@@H](/C=C\c2ccccn2)COCO1**

| conformer | shape | ΔE (kJ/mol) |
| --- | --- | --- |
| 1 | H25-O1-N2-C3 -46°; O1-N2-C3-O4 52°; N2-C3-O4-H27 -155°; N2-C3-C5-C6 -154°; N2-C3-C10-C11 -65°; hydrogen bond O1-H···O4 2.12 Å; hydrogen bond O4-H···O24 2.07 Å | 0.00 |
| 2 | H25-O1-N2-C3 -103°; O1-N2-C3-O4 -50°; N2-C3-O4-H27 46°; N2-C3-C5-C6 46°; N2-C3-C10-C11 171°; hydrogen bond O4-H···O1 2.14 Å | 2.84 |
| 3 | H25-O1-N2-C3 -103°; O1-N2-C3-O4 -54°; N2-C3-O4-H27 54°; N2-C3-C5-C6 40°; N2-C3-C10-C11 56° | 4.47 |
| 4 | H25-O1-N2-C3 -109°; O1-N2-C3-O4 78°; N2-C3-O4-H27 57°; N2-C3-C5-C6 43°; N2-C3-C10-C11 -57° | 8.67 |
| 5 | H25-O1-N2-C3 -49°; O1-N2-C3-O4 56°; N2-C3-O4-H27 -101°; N2-C3-C5-C6 49°; N2-C3-C10-C11 -149°; hydrogen bond O4-H···O24 1.90 Å | 10.50 |

**ON[C@@](O)(c1cc[nH]c1)[C@@H]1C[C@H](/C=C/c2ccccn2)COCO1**

| conformer | shape | ΔE (kJ/mol) |
| --- | --- | --- |
| 1 | H25-O1-N2-C3 80°; O1-N2-C3-O4 38°; N2-C3-O4-H27 -33°; N2-C3-C5-C6 60°; N2-C3-C10-C11 170°; hydrogen bond O1-H···O24 2.03 Å; hydrogen bond O4-H···O1 1.98 Å | 0.00 |
| 2 | H25-O1-N2-C3 79°; O1-N2-C3-O4 38°; N2-C3-O4-H27 -33°; N2-C3-C5-C6 -121°; N2-C3-C10-C11 171°; hydrogen bond O1-H···O24 2.03 Å; hydrogen bond O4-H···O1 1.99 Å | 0.81 |
| 3 | H25-O1-N2-C3 130°; O1-N2-C3-O4 59°; N2-C3-O4-H27 -151°; N2-C3-C5-C6 43°; N2-C3-C10-C11 -57°; hydrogen bond O4-H···O24 2.09 Å | 10.00 |
| 4 | H25-O1-N2-C3 103°; O1-N2-C3-O4 -68°; N2-C3-O4-H27 -69°; N2-C3-C5-C6 57°; N2-C3-C10-C11 -171°; hydrogen bond O4-H···O24 2.08 Å | 16.73 |
| 5 | H25-O1-N2-C3 115°; O1-N2-C3-O4 175°; N2-C3-O4-H27 51°; N2-C3-C5-C6 60°; N2-C3-C10-C11 44° | 21.94 |